## Computed reaction thermochemistry (gas phase, 298.15 K, ±0.7 kcal/mol)

| reaction | type | ΔH (kcal/mol) | Gibbs energy of reaction (kcal/mol) | log10 K |
| --- | --- | --- | --- | --- |
| NC(=O)c1ccncc1 + O[N+](=O)[O-] = NC(=O)c1ccnc([N+](=O)[O-])c1 + O | nitration of the aromatic ring with nitric acid | -28.2 | -26.8 | 19.7 |
| N#CC1Cc2nc(F)[nH]c21 + C = C#N + CC1Cc2nc(F)[nH]c21 | exchange of groups with methane | 6.4 | 6.1 | -4.4 |
| COCC(=O)N(C)CN + O = CNCN + COCC(=O)O | hydrolysis of the C(=O)-N bond | 7.6 | 6.0 | -4.4 |
| CSc1cccc(NC(=O)COC(C)=O)c1 + ClCl = CSc1cc(Cl)cc(NC(=O)COC(C)=O)c1 + Cl | chlorination of the aromatic ring | -29.1 | -27.9 | 20.4 |
| Nc1cccc2cc(Cc3ccccc3)[nH]c12 + O[N+](=O)[O-] = Nc1cccc2c([N+](=O)[O-])c(Cc3ccccc3)[nH]c12 + O | nitration of the aromatic ring with nitric acid | -33.0 | -31.4 | 23.0 |
| O=CC=CC(O)C1CCC1 + O = O=CCC(O)C(O)C1CCC1 | addition of water to the C=C bond | -11.6 | 0.2 | -0.2 |
| O=[N+]([O-])c1nc(S)cs1 + O[N+](=O)[O-] = O=[N+]([O-])c1nc(S)c([N+](=O)[O-])s1 + O | nitration of the aromatic ring with nitric acid | -23.0 | -20.8 | 15.3 |
| CC1COC2CCCCC2C1 + ClCl = CC1COC2(Cl)CCCCC2C1 + Cl | chlorination of a saturated carbon | -35.4 | -34.3 | 25.2 |
| OB(O)OCC1CC1 + ClCl = OB(O)OCC1CC1Cl + Cl | chlorination of a saturated carbon | -27.8 | -27.4 | 20.1 |
| COc1cccc(OC(=O)C2CCCC2(O)Cl)c1 + O = COc1cccc(O)c1 + O=C(O)C1CCCC1(O)Cl | hydrolysis of the C(=O)-O bond | -1.3 | -3.7 | 2.7 |
| CCNS(=O)(=O)c1cccc(C(C)C)c1 + O[N+](=O)[O-] = CCNS(=O)(=O)c1ccc([N+](=O)[O-])c(C(C)C)c1 + O | nitration of the aromatic ring with nitric acid | -26.0 | -24.3 | 17.8 |
| CC(=O)CC(=O)CC(=O)OO + CO = COC(C)(O)CC(=O)CC(=O)OO | addition of methanol to the carbonyl group | -10.7 | 2.9 | -2.2 |